Calculated electron affinities of radicals (gas phase, 298.15 K, ±2 kJ/mol):

radical	anion	electron affinity (kJ/mol)
CCCOC(=O)[N]CC(C)=O	CCCOC(=O)[N-]CC(C)=O	298.1
CCCOC(=O)N[CH]C(C)=O	CCCOC(=O)N[CH-]C(C)=O	167.4
[CH2]C(=O)CNC(=O)OCCC	[CH2-]C(=O)CNC(=O)OCCC	224.5
CCCOC(=O)[N]CC(F)(F)F	CCCOC(=O)[N-]CC(F)(F)F	308.5
CCCOC(=O)[N]CC(N)=O	CCCOC(=O)[N-]CC(N)=O	307.1
CCCOC(=O)N[CH]C(N)=O	CCCOC(=O)N[CH-]C(N)=O	139.9
CCCOC(=O)NCC([NH])=O	CCCOC(=O)NCC([NH-])=O	324.9
CCCOC(=O)[N]CC1CC1	CCCOC(=O)[N-]CC1CC1	260.2
CCCOC(=O)[N]CCc1ccccc1	CCCOC(=O)[N-]CCc1ccccc1	271.1
CCCOC(=O)[N]CN	CCCOC(=O)[N-]CN	273.0
CCCOC(=O)NC[NH]	CCCOC(=O)NC[NH-]	136.4
CCCOC(=O)[N]CN(C)C	CCCOC(=O)[N-]CN(C)C	265.6
CCCOC(=O)[N]CNC(C)=O	CCCOC(=O)[N-]CNC(C)=O	304.1
CCCOC(=O)NC[N]C(C)=O	CCCOC(=O)NC[N-]C(C)=O	303.1
[CH2]C(=O)NCNC(=O)OCCC	[CH2-]C(=O)NCNC(=O)OCCC	184.2
CCCOC(=O)[N]CO	CCCOC(=O)[N-]CO	285.2
CCCOC(=O)NC[O]	CCCOC(=O)NC[O-]	237.4
CCCOC(=O)[N]COC	CCCOC(=O)[N-]COC	276.9
CCCOC(=O)[N]CS	CCCOC(=O)[N-]CS	290.8
CCCOC(=O)NC[S]	CCCOC(=O)NC[S-]	241.3
CCCOC(=O)[N]Cc1ccccc1	CCCOC(=O)[N-]Cc1ccccc1	267.3